# Calculated bond dissociation enthalpies (gas phase, 298.15 K, machine-learned potential, ±2 kJ/mol)

## Cc1nccc(C(F)(F)F)n1

{"bond": "C-H", "radicals_formed": "[CH2]c1nccc(C(F)(F)F)n1 + [H]", "bond_dissociation_enthalpy_kj_per_mol": 388}
{"bond": "C-C", "radicals_formed": "Cc1n[c]ccn1 + F[C](F)F", "bond_dissociation_enthalpy_kj_per_mol": 427}
{"bond": "C-C", "radicals_formed": "[CH3] + FC(F)(F)c1ccn[c]n1", "bond_dissociation_enthalpy_kj_per_mol": 436}
{"bond": "C-H", "radicals_formed": "Cc1n[c]cc(C(F)(F)F)n1 + [H]", "bond_dissociation_enthalpy_kj_per_mol": 447}
{"bond": "C-H", "radicals_formed": "Cc1nc[c]c(C(F)(F)F)n1 + [H]", "bond_dissociation_enthalpy_kj_per_mol": 486}
{"bond": "C-F", "radicals_formed": "Cc1nccc([C](F)F)n1 + [F]", "bond_dissociation_enthalpy_kj_per_mol": 535}

## Cc1nccc(S)n1

{"bond": "C-S", "radicals_formed": "Cc1n[c]ccn1 + [SH]", "bond_dissociation_enthalpy_kj_per_mol": 355}
{"bond": "S-H", "radicals_formed": "Cc1nccc([S])n1 + [H]", "bond_dissociation_enthalpy_kj_per_mol": 373}
{"bond": "C-H", "radicals_formed": "[CH2]c1nccc(S)n1 + [H]", "bond_dissociation_enthalpy_kj_per_mol": 387}
{"bond": "C-C", "radicals_formed": "[CH3] + Sc1ccn[c]n1", "bond_dissociation_enthalpy_kj_per_mol": 430}
{"bond": "C-H", "radicals_formed": "Cc1n[c]cc(S)n1 + [H]", "bond_dissociation_enthalpy_kj_per_mol": 447}
{"bond": "C-H", "radicals_formed": "Cc1nc[c]c(S)n1 + [H]", "bond_dissociation_enthalpy_kj_per_mol": 481}

## ClCc1ccncn1

{"bond": "C-Cl", "radicals_formed": "[Cl] + [CH2]c1ccncn1", "bond_dissociation_enthalpy_kj_per_mol": 302}
{"bond": "C-H", "radicals_formed": "Cl[CH]c1ccncn1 + [H]", "bond_dissociation_enthalpy_kj_per_mol": 363}
{"bond": "C-C", "radicals_formed": "[CH2]Cl + [c]1ccncn1", "bond_dissociation_enthalpy_kj_per_mol": 401}
{"bond": "C-H", "radicals_formed": "ClCc1c[c]ncn1 + [H]", "bond_dissociation_enthalpy_kj_per_mol": 449}
{"bond": "C-H", "radicals_formed": "ClCc1ccn[c]n1 + [H]", "bond_dissociation_enthalpy_kj_per_mol": 456}
{"bond": "C-H", "radicals_formed": "ClCc1[c]cncn1 + [H]", "bond_dissociation_enthalpy_kj_per_mol": 479}

## ClCc1ncccn1

{"bond": "C-Cl", "radicals_formed": "[Cl] + [CH2]c1ncccn1", "bond_dissociation_enthalpy_kj_per_mol": 303}
{"bond": "C-H", "radicals_formed": "Cl[CH]c1ncccn1 + [H]", "bond_dissociation_enthalpy_kj_per_mol": 369}
{"bond": "C-C", "radicals_formed": "[CH2]Cl + [c]1ncccn1", "bond_dissociation_enthalpy_kj_per_mol": 411}
{"bond": "C-H", "radicals_formed": "ClCc1n[c]ccn1 + [H]", "bond_dissociation_enthalpy_kj_per_mol": 447}
{"bond": "C-H", "radicals_formed": "ClCc1nc[c]cn1 + [H]", "bond_dissociation_enthalpy_kj_per_mol": 480}

## Clc1ccc(-c2ncccn2)cc1

{"bond": "C-Cl", "radicals_formed": "[Cl] + [c]1ccc(-c2ncccn2)cc1", "bond_dissociation_enthalpy_kj_per_mol": 407}
{"bond": "C-H", "radicals_formed": "Clc1ccc(-c2n[c]ccn2)cc1 + [H]", "bond_dissociation_enthalpy_kj_per_mol": 444}
{"bond": "C-H", "radicals_formed": "Clc1c[c]c(-c2ncccn2)cc1 + [H]", "bond_dissociation_enthalpy_kj_per_mol": 478}
{"bond": "C-H", "radicals_formed": "Clc1[c]cc(-c2ncccn2)cc1 + [H]", "bond_dissociation_enthalpy_kj_per_mol": 479}
{"bond": "C-H", "radicals_formed": "Clc1ccc(-c2nc[c]cn2)cc1 + [H]", "bond_dissociation_enthalpy_kj_per_mol": 481}
{"bond": "C-C", "radicals_formed": "Clc1cc[c]cc1 + [c]1ncccn1", "bond_dissociation_enthalpy_kj_per_mol": 496}

## Clc1nccc(-c2ccccc2)n1

{"bond": "C-Cl", "radicals_formed": "[Cl] + [c]1nccc(-c2ccccc2)n1", "bond_dissociation_enthalpy_kj_per_mol": 390}
{"bond": "C-H", "radicals_formed": "Clc1n[c]cc(-c2ccccc2)n1 + [H]", "bond_dissociation_enthalpy_kj_per_mol": 451}
{"bond": "C-H", "radicals_formed": "Clc1nccc(-c2[c]cccc2)n1 + [H]", "bond_dissociation_enthalpy_kj_per_mol": 466}
{"bond": "C-H", "radicals_formed": "Clc1nccc(-c2c[c]ccc2)n1 + [H]", "bond_dissociation_enthalpy_kj_per_mol": 473}
{"bond": "C-H", "radicals_formed": "Clc1nccc(-c2cc[c]cc2)n1 + [H]", "bond_dissociation_enthalpy_kj_per_mol": 473}
{"bond": "C-H", "radicals_formed": "Clc1nc[c]c(-c2ccccc2)n1 + [H]", "bond_dissociation_enthalpy_kj_per_mol": 476}
{"bond": "C-C", "radicals_formed": "Clc1n[c]ccn1 + [c]1ccccc1", "bond_dissociation_enthalpy_kj_per_mol": 482}

## Clc1ncccn1

{"bond": "C-Cl", "radicals_formed": "[Cl] + [c]1ncccn1", "bond_dissociation_enthalpy_kj_per_mol": 391}
{"bond": "C-H", "radicals_formed": "Clc1n[c]ccn1 + [H]", "bond_dissociation_enthalpy_kj_per_mol": 450}
{"bond": "C-H", "radicals_formed": "Clc1nc[c]cn1 + [H]", "bond_dissociation_enthalpy_kj_per_mol": 483}

## FC(F)(F)Oc1ccncn1

{"bond": "C-O", "radicals_formed": "F[C](F)F + [O]c1ccncn1", "bond_dissociation_enthalpy_kj_per_mol": 386}
{"bond": "C-H", "radicals_formed": "FC(F)(F)Oc1c[c]ncn1 + [H]", "bond_dissociation_enthalpy_kj_per_mol": 453}
{"bond": "C-O", "radicals_formed": "[O]C(F)(F)F + [c]1ccncn1", "bond_dissociation_enthalpy_kj_per_mol": 458}
{"bond": "C-H", "radicals_formed": "FC(F)(F)Oc1ccn[c]n1 + [H]", "bond_dissociation_enthalpy_kj_per_mol": 459}
{"bond": "C-H", "radicals_formed": "FC(F)(F)Oc1[c]cncn1 + [H]", "bond_dissociation_enthalpy_kj_per_mol": 487}
{"bond": "C-F", "radicals_formed": "[F] + F[C](F)Oc1ccncn1", "bond_dissociation_enthalpy_kj_per_mol": 529}